Heats of reaction, computed (gas phase, 298.15 K, ±0.02 eV):

reaction: type | reaction enthalpy (eV)
CCC(C)[N+](=O)[O-] + 3 hydrogen, [H][H] -> CCC(C)N + 2 water, O: reduction of the nitro group with hydrogen | -4.397
CCC(C)[N+](=O)[O-] + chlorine, ClCl -> CC(Cl)C(C)[N+](=O)[O-] + hydrogen chloride, Cl: chlorination of a saturated carbon | -1.253
CCC(C)[N+](=O)[O-] + methane, C -> ethane, CC + CC(C)[N+](=O)[O-]: exchange of groups with methane | 0.140
CCC(C)[N+](=O)[O-] + methane, C -> propane, CCC + CC[N+](=O)[O-]: exchange of groups with methane | 0.294
CCC(C)[N+](=O)[O-] + chlorine, ClCl -> CC(CCCl)[N+](=O)[O-] + hydrogen chloride, Cl: chlorination of a saturated carbon | -1.206
CCC(C)[SiH3] + methane, C -> propane, CCC + CC[SiH3]: exchange of groups with methane | 0.077
CCC(C)[SiH3] + chlorine, ClCl -> CCC(C)([SiH3])Cl + hydrogen chloride, Cl: chlorination of a saturated carbon | -1.384
CCC(C)[SiH3] + methane, C -> ethane, CC + CC(C)[SiH3]: exchange of groups with methane | 0.095
CCC(C)[SiH3] + chlorine, ClCl -> CC([SiH3])C(C)Cl + hydrogen chloride, Cl: chlorination of a saturated carbon | -1.392
CCC(C)c1ccco1 + chlorine, ClCl -> CCC(C)c1cc(Cl)co1 + hydrogen chloride, Cl: chlorination of the aromatic ring | -1.145
CCC(C)c1ccco1 + chlorine, ClCl -> CCC(C)c1occc1Cl + hydrogen chloride, Cl: chlorination of the aromatic ring | -1.177
CCC(C)c1ccco1 + nitric acid, O[N+](=O)[O-] -> CCC(C)c1occc1[N+](=O)[O-] + water, O: nitration of the aromatic ring with nitric acid | -1.237
CCC(C)c1ccco1 + chlorine, ClCl -> CCC(C)(Cl)c1ccco1 + hydrogen chloride, Cl: chlorination of a saturated carbon | -1.345
CCC(C)c1ccco1 + methane, C -> ethane, CC + CCCc1ccco1: exchange of groups with methane | 0.185
CCC(C)c1ccco1 + chlorine, ClCl -> CC(CCCl)c1ccco1 + hydrogen chloride, Cl: chlorination of a saturated carbon | -1.281
CCC(C)c1ccco1 + nitric acid, O[N+](=O)[O-] -> CCC(C)c1cc([N+](=O)[O-])co1 + water, O: nitration of the aromatic ring with nitric acid | -1.216
CCC(C)c1ccco1 + methane, C -> ethane, CC + 2-isopropylfuran, CC(C)c1ccco1: exchange of groups with methane | 0.135
C#CC(C)CCC#N + methane, C -> acetylene, C#C + CC(C)CCC#N: exchange of groups with methane | 0.313
C#CC(C)CCC#N + hydrogen, [H][H] -> C=CC(C)CCC#N: hydrogenation of the C#C bond to C=C | -1.756
C#CC(C)CCC#N + chlorine, ClCl -> C#CC(C)(Cl)CCC#N + hydrogen chloride, Cl: chlorination of a saturated carbon | -1.230
C#CC(C)CCC#N + water, O -> C#CC(C)CCC(N)=O: addition of water to the C≡N bond | -0.757
C#CC(C)CCC#N + chlorine, ClCl -> C#CC(CCl)CCC#N + hydrogen chloride, Cl: chlorination of a saturated carbon | -1.171
C#CC(C)CCC#N + methane, C -> ethylacetylene, C#CCC + CCCC#N: exchange of groups with methane | 0.185
C#CC(C)CCF + hydrogen, [H][H] -> C=CC(C)CCF: hydrogenation of the C#C bond to C=C | -1.736
C#CC(C)CCF + chlorine, ClCl -> C#CC(C)CC(F)Cl + hydrogen chloride, Cl: chlorination of a saturated carbon | -1.359
C#CC(C)CCF + methane, C -> acetylene, C#C + CC(C)CCF: exchange of groups with methane | 0.346
C#CC(C)CCF + chlorine, ClCl -> C#CC(C)C(Cl)CF + hydrogen chloride, Cl: chlorination of a saturated carbon | -1.251
C#CC(C)CCS + chlorine, ClCl -> C#CC(CCl)CCS + hydrogen chloride, Cl: chlorination of a saturated carbon | -1.194
C#CC(C)CCS + chlorine, ClCl -> C#CC(C)(Cl)CCS + hydrogen chloride, Cl: chlorination of a saturated carbon | -1.247
C#CC(C)CCS + methane, C -> propyne, C#CC + CCCCS: exchange of groups with methane | 0.169
C#CC(C)CCS + hydrogen, [H][H] -> C=CC(C)CCS: hydrogenation of the C#C bond to C=C | -1.741
C#CC(C)CCS + methane, C -> isopropylacetylene, C#CC(C)C + CCS: exchange of groups with methane | 0.146
C#CC(C)CCSC + chlorine, ClCl -> C#CC(C)C(Cl)CSC + hydrogen chloride, Cl: chlorination of a saturated carbon | -1.309
C#CC(C)CCSC + hydrogen, [H][H] -> C=CC(C)CCSC: hydrogenation of the C#C bond to C=C | -1.725
C#CC(C)CCSC + hydrogen peroxide, OO -> C#CC(C)CCS(C)=O + water, O: oxidation of the sulfur atom with hydrogen peroxide | -2.301
C#CC(C)CCSC + methane, C -> ethylacetylene, C#CCC + CCCSC: exchange of groups with methane | 0.201
C#CC(C)CCSC + chlorine, ClCl -> C#CC(CCl)CCSC + hydrogen chloride, Cl: chlorination of a saturated carbon | -1.235
C#CC(C)CCSC + methane, C -> isopropylacetylene, C#CC(C)C + CCSC: exchange of groups with methane | 0.151
C#CC(C)CC[N+](=O)[O-] + 3 hydrogen, [H][H] -> C#CC(C)CCN + 2 water, O: reduction of the nitro group with hydrogen | -4.429
C#CC(C)CC[N+](=O)[O-] + methane, C -> acetylene, C#C + CC(C)CC[N+](=O)[O-]: exchange of groups with methane | 0.297
C#CC(C)CC[N+](=O)[O-] + chlorine, ClCl -> C#CC(C)CC(Cl)[N+](=O)[O-] + hydrogen chloride, Cl: chlorination of a saturated carbon | -1.080
C#CC(C)CC[N+](=O)[O-] + chlorine, ClCl -> C#CC(C)(Cl)CC[N+](=O)[O-] + hydrogen chloride, Cl: chlorination of a saturated carbon | -1.195
C#CC(C)CC[N+](=O)[O-] + hydrogen, [H][H] -> C=CC(C)CC[N+](=O)[O-]: hydrogenation of the C#C bond to C=C | -1.761